## Enthalpies of isomers, calculated (gas phase, 298.15 K, ±1 kJ/mol)

### C10H9F3

| isomer | enthalpy above the lowest of these (kJ/mol) |
| --- | --- |
| C/C(=C/C(F)(F)F)c1ccccc1 | 5.1 |
| C/C(=C\C(F)(F)F)c1ccccc1 | 0.0 |

### C7H14OS

| isomer | enthalpy above the lowest of these (kJ/mol) |
| --- | --- |
| CCO[C@@H]1CCC[C@H]1S | 0.2 |
| CCO[C@@H]1CCC[C@@H]1S | 0.0 |

### C9H15NO4

| isomer | enthalpy above the lowest of these (kJ/mol) |
| --- | --- |
| O=C[C@@H]1[C@@H]2N[C@H](O)C[C@@H]2O[C@@H]1CCO | 0.0 |
| O=C[C@@H]1[C@@H]2N[C@@H](O)C[C@H]2O[C@H]1CCO | 56.5 |
| O=C[C@@H]1[C@@H]2N[C@H](O)C[C@H]2O[C@H]1CCO | 51.4 |
| O=C[C@@H]1[C@@H]2N[C@H](O)C[C@H]2O[C@@H]1CCO | 60.6 |